Computed conformers (isolated molecules, atoms numbered as in the SMILES, hydrogens last, ±0.1 kcal/mol)

NNCN(CCl)C1CCC1:

| conformer | shape | ΔE (kcal/mol) |
| --- | --- | --- |
| 1 | H11-N1-N2-C3 93°; N1-N2-C3-N4 -61°; N2-C3-N4-C5 -64°; C3-N4-C5-Cl6 77°; C3-N4-C7-C8 52° | 0.00 |
| 2 | H11-N1-N2-C3 -97°; N1-N2-C3-N4 -86°; N2-C3-N4-C5 54°; C3-N4-C5-Cl6 66°; C3-N4-C7-C8 65° | 2.66 |
| 3 | H11-N1-N2-C3 -88°; N1-N2-C3-N4 -179°; N2-C3-N4-C5 70°; C3-N4-C5-Cl6 70°; C3-N4-C7-C8 170° | 2.69 |
| 4 | H11-N1-N2-C3 87°; N1-N2-C3-N4 57°; N2-C3-N4-C5 -109°; C3-N4-C5-Cl6 91°; C3-N4-C7-C8 -82° | 3.11 |
| 5 | H11-N1-N2-C3 -155°; N1-N2-C3-N4 73°; N2-C3-N4-C5 -157°; C3-N4-C5-Cl6 -66°; C3-N4-C7-C8 -178° | 3.76 |

NNCNc1cc(OC(F)(F)F)cc2nc[nH]c12:

| conformer | shape | ΔE (kcal/mol) |
| --- | --- | --- |
| 1 | H19-N1-N2-C3 -38°; N1-N2-C3-N4 -67°; N2-C3-N4-C5 -92°; C3-N4-C5-C6 -133°; C6-C7-O8-C9 -3° | 0.00 |
| 2 | H19-N1-N2-C3 83°; N1-N2-C3-N4 -171°; N2-C3-N4-C5 -94°; C3-N4-C5-C6 -139°; C6-C7-O8-C9 -178° | 0.48 |
| 3 | H19-N1-N2-C3 164°; N1-N2-C3-N4 68°; N2-C3-N4-C5 -138°; C3-N4-C5-C6 -125°; C6-C7-O8-C9 -12° | 2.79 |
| 4 | H19-N1-N2-C3 152°; N1-N2-C3-N4 -64°; N2-C3-N4-C5 -81°; C3-N4-C5-C6 -149°; C6-C7-O8-C9 0° | 3.46 |

NNCNc1nnsc1C(=O)Nc1nonc1N:

| conformer | shape | ΔE (kcal/mol) |
| --- | --- | --- |
| 1 | H19-N1-N2-C3 -152°; N1-N2-C3-N4 -57°; N2-C3-N4-C5 -67°; C3-N4-C5-N6 -8°; S8-C9-C10-O11 180°; hydrogen bond N4-H···O11 2.09 Å; hydrogen bond N18-H···O11 2.01 Å | 0.00 |
| 2 | H19-N1-N2-C3 151°; N1-N2-C3-N4 -73°; N2-C3-N4-C5 -72°; C3-N4-C5-N6 -27°; S8-C9-C10-O11 176°; hydrogen bond N4-H···O11 2.08 Å; hydrogen bond N18-H···O11 2.01 Å | 2.12 |
| 3 | H19-N1-N2-C3 153°; N1-N2-C3-N4 59°; N2-C3-N4-C5 75°; C3-N4-C5-N6 -5°; S8-C9-C10-O11 18°; hydrogen bond N18-H···O11 2.01 Å | 3.67 |
| 4 | H19-N1-N2-C3 85°; N1-N2-C3-N4 180°; N2-C3-N4-C5 -155°; C3-N4-C5-N6 10°; S8-C9-C10-O11 -175°; hydrogen bond N4-H···O11 2.07 Å; hydrogen bond N18-H···O11 2.01 Å | 4.07 |
| 5 | H19-N1-N2-C3 85°; N1-N2-C3-N4 177°; N2-C3-N4-C5 -76°; C3-N4-C5-N6 100°; S8-C9-C10-O11 -16°; hydrogen bond N18-H···O11 2.00 Å | 5.47 |

NNCOC(=O)c1cnc(C[C@H]2CNC[C@H]([N+](=O)[O-])C2)[nH]1:

| conformer | shape | ΔE (kcal/mol) |
| --- | --- | --- |
| 1 | H22-N1-N2-C3 -89°; N1-N2-C3-O4 61°; N2-C3-O4-C5 71°; C3-O4-C5-O6 0°; O4-C5-C7-C8 178°; C11 on C12 equatorial; N17 on C16 axial | 0.00 |
| 2 | H22-N1-N2-C3 -33°; N1-N2-C3-O4 59°; N2-C3-O4-C5 -175°; C3-O4-C5-O6 0°; O4-C5-C7-C8 1°; C11 on C12 equatorial; N17 on C16 axial | 0.05 |
| 3 | H22-N1-N2-C3 85°; N1-N2-C3-O4 -65°; N2-C3-O4-C5 177°; C3-O4-C5-O6 1°; O4-C5-C7-C8 -1°; C11 on C12 equatorial; N17 on C16 axial | 0.29 |
| 4 | H22-N1-N2-C3 157°; N1-N2-C3-O4 65°; N2-C3-O4-C5 -175°; C3-O4-C5-O6 -1°; O4-C5-C7-C8 1°; C11 on C12 equatorial; N17 on C16 axial | 0.30 |
| 5 | H22-N1-N2-C3 85°; N1-N2-C3-O4 -65°; N2-C3-O4-C5 -179°; C3-O4-C5-O6 1°; O4-C5-C7-C8 0°; C11 on C12 equatorial; N17 on C16 axial | 0.96 |

NNCOC(=O)c1cnc(C[C@H]2CNC[C@@H]([N+](=O)[O-])C2)[nH]1:

| conformer | shape | ΔE (kcal/mol) |
| --- | --- | --- |
| 1 | H22-N1-N2-C3 -86°; N1-N2-C3-O4 -55°; N2-C3-O4-C5 -75°; C3-O4-C5-O6 -1°; O4-C5-C7-C8 1°; C11 on C12 equatorial; N17 on C16 equatorial | 0.00 |
| 2 | H22-N1-N2-C3 90°; N1-N2-C3-O4 -61°; N2-C3-O4-C5 -71°; C3-O4-C5-O6 1°; O4-C5-C7-C8 180°; C11 on C12 equatorial; N17 on C16 equatorial | 1.28 |
| 3 | H22-N1-N2-C3 -85°; N1-N2-C3-O4 -59°; N2-C3-O4-C5 174°; C3-O4-C5-O6 0°; O4-C5-C7-C8 -1°; C11 on C12 equatorial; N17 on C16 equatorial | 2.03 |
| 4 | H22-N1-N2-C3 90°; N1-N2-C3-O4 -62°; N2-C3-O4-C5 -72°; C3-O4-C5-O6 1°; O4-C5-C7-C8 180°; C11 on C12 equatorial; N17 on C16 equatorial | 2.28 |
| 5 | H22-N1-N2-C3 90°; N1-N2-C3-O4 180°; N2-C3-O4-C5 -179°; C3-O4-C5-O6 0°; O4-C5-C7-C8 0°; C11 on C12 equatorial; N17 on C16 equatorial | 6.65 |

NNCO[C@H]1C[C@H]1CO[C@@H]1CC[C@H](B(O)O)C1:

| conformer | shape | ΔE (kcal/mol) |
| --- | --- | --- |
| 1 | H18-N1-N2-C3 -83°; N1-N2-C3-O4 61°; N2-C3-O4-C5 -113°; C3-O4-C5-C6 -156°; C6-C7-C8-O9 152° | 0.00 |
| 2 | H18-N1-N2-C3 90°; N1-N2-C3-O4 50°; N2-C3-O4-C5 65°; C3-O4-C5-C6 76°; C6-C7-C8-O9 -98° | 3.26 |
| 3 | H18-N1-N2-C3 -88°; N1-N2-C3-O4 -177°; N2-C3-O4-C5 73°; C3-O4-C5-C6 80°; C6-C7-C8-O9 -59° | 3.92 |
| 4 | H18-N1-N2-C3 85°; N1-N2-C3-O4 -178°; N2-C3-O4-C5 -71°; C3-O4-C5-C6 -150°; C6-C7-C8-O9 -75° | 7.07 |